A relaxed molecule: calculated positions (Å); atoms in the order of the SMILES, hydrogens last

| atom | x (Å) | y (Å) | z (Å) |
| --- | --- | --- | --- |
| C1 | -1.673 | 2.435 | -0.057 |
| C2 | -0.831 | 1.611 | 0.191 |
| C3 | 0.190 | 0.609 | 0.461 |
| C4 | 1.230 | 0.477 | -0.656 |
| O5 | 1.808 | -0.820 | -0.463 |
| C6 | 0.952 | -1.622 | 0.214 |
| O7 | 1.183 | -2.770 | 0.448 |
| C8 | -0.294 | -0.838 | 0.590 |
| S9 | -1.593 | -1.203 | -0.633 |
| H10 | -2.420 | 3.158 | -0.272 |
| H11 | 0.708 | 0.862 | 1.389 |
| H12 | 2.024 | 1.213 | -0.589 |
| H13 | 0.759 | 0.516 | -1.636 |
| H14 | -0.630 | -1.100 | 1.588 |
| H15 | -1.413 | -2.529 | -0.575 |

SMILES: C#C[C@@H]1COC(=O)[C@@H]1S